# Calculated enthalpies of isomers (isolated molecules, 298.15 K)

## C4H9O3PS (±0.8 kJ/mol)

isomer                       enthalpy above the lowest of these (kJ/mol)
CS(=O)(=O)C[P@@H][C@H]1CO1   0.0
CS(=O)(=O)C[P@@H][C@@H]1CO1  0.2

## C13H9N5O2 (±1.3 kJ/mol)

isomer                            enthalpy above the lowest of these (kJ/mol)
CC(=O)c1cc2cccnc2cc1/N=C/c1nnon1  0.0
CC(=O)c1cc2cccnc2cc1/N=C\c1nnon1  9.1

## C14H20O2Si (±1.1 kJ/mol)

isomer                            enthalpy above the lowest of these (kJ/mol)
C[Si](C)(C)COC(=O)/C=C/Cc1ccccc1  0.0
C[Si](C)(C)COC(=O)/C=C\Cc1ccccc1  6.6

## C12H16O (±1 kJ/mol)

isomer                       enthalpy above the lowest of these (kJ/mol)
CO[C@@H]1CCC[C@H]1c1ccccc1   0.0
CO[C@@H]1CCC[C@@H]1c1ccccc1  4.8

## C13H13NO (±1 kJ/mol)

isomer                         enthalpy above the lowest of these (kJ/mol)
C=C/C=C(/C(=C)C)C(=O)c1ccncc1  0.0
C=C/C=C(\C(=C)C)C(=O)c1ccncc1  3.8

## C7H15O3P (±2 kJ/mol)

isomer                  enthalpy above the lowest of these (kJ/mol)
CO[P@@](C)(=O)OCC1CCC1  0.0
COP(=O)(CC1CCC1)OC      17.7
COP(OC)OCC1CCC1         154.1
CP(C)COCOC[C@@H]1CO1    381.2

## C14H14N2O5 (±4 kJ/mol)

isomer                                 enthalpy above the lowest of these (kJ/mol)
Cc1cc(Oc2cncnc2CC(O)O)ccc1C(=O)O       0.0
COC(=O)[C@@H](Oc1cccc(CO)c1)Oc1cnccn1  140.3

## C8H11N3O3 (±1 kJ/mol)

isomer                                    enthalpy above the lowest of these (kJ/mol)
COC(=O)[C@@H]1CCC[C@H]1C(=O)N=[N+]=[N-]   0.0
COC(=O)[C@@H]1CCC[C@@H]1C(=O)N=[N+]=[N-]  3.4